## Calculated heats of reaction (isolated molecules, 298.15 K, from a machine-learned potential, ±3 kJ/mol)

reaction: type; reaction enthalpy (kJ/mol); ΔG (kJ/mol)
- CC(=O)N1CCC(C=O)C1 + hydrogen, [H][H] -> CC(=O)N1CCC(CO)C1: reverse of the loss of hydrogen from the alcohol; -72.5; -35.9
- C=C1CCN(C(C)=O)C1 + water, O -> CC(=O)N1CCC(CO)C1: reverse of the loss of water; -35.5; 11.9
- CC(=O)N1CCC(Cl)(CO)C1 + hydrogen chloride, Cl -> CC(=O)N1CCC(CO)C1 + chlorine, ClCl: reverse of the chlorination of a saturated carbon; 139.1; 134.5
- ethane, CC + O=CN1CCC(CO)C1 -> CC(=O)N1CCC(CO)C1 + methane, C: reverse of the exchange of groups with methane; -34.6; -31.8
- CC(=O)N1CCC(Cc2ccccc2)C1Cl + hydrogen chloride, Cl -> CC(=O)N1CCC(Cc2ccccc2)C1 + chlorine, ClCl: reverse of the chlorination of a saturated carbon; 141.9; 141.7
- CC(=O)N1CCC(C)C1 + toluene, Cc1ccccc1 -> CC(=O)N1CCC(Cc2ccccc2)C1 + methane, C: reverse of the exchange of groups with methane; -15.2; 3.0
- CC(=O)N1CCC(Cc2ccc([N+](=O)[O-])cc2)C1 + water, O -> CC(=O)N1CCC(Cc2ccccc2)C1 + nitric acid, O[N+](=O)[O-]: reverse of the nitration of the aromatic ring with nitric acid; 126.5; 124.3
- CC(=O)N1CC(Cl)C(Cc2ccccc2)C1 + hydrogen chloride, Cl -> CC(=O)N1CCC(Cc2ccccc2)C1 + chlorine, ClCl: reverse of the chlorination of a saturated carbon; 127.6; 127.9
- CC(=O)N1CC(F)C(Cl)C1 + hydrogen chloride, Cl -> CC(=O)N1CCC(F)C1 + chlorine, ClCl: reverse of the chlorination of a saturated carbon; 111.8; 109.2
- CC(=O)N1CC(F)CC1Cl + hydrogen chloride, Cl -> CC(=O)N1CCC(F)C1 + chlorine, ClCl: reverse of the chlorination of a saturated carbon; 130.1; 127.8
- ethane, CC + O=CN1CCC(F)C1 -> CC(=O)N1CCC(F)C1 + methane, C: reverse of the exchange of groups with methane; -35.9; -33.1